## Bond dissociation enthalpies, calculated (isolated molecules, 298.15 K, ±0.02 eV)

### NC(=O)C1(N)CC1F

bond: radicals formed; bond dissociation enthalpy (eV)
- C-F: NC(=O)C1(N)[CH]C1 + fluorine atom ([F]); 5.209
- N-H: [NH]C(=O)C1(N)CC1F + hydrogen atom ([H]); 4.984
- C-H: NC(=O)C1(N)[CH]C1F + hydrogen atom ([H]); 4.808
- C-H: NC(=O)C1(N)C[C]1F + hydrogen atom ([H]); 4.751
- C-N: amino radical ([NH2]) + NC1([C]=O)CC1F; 4.426
- C-N: NC(=O)[C]1CC1F + amino radical ([NH2]); 4.257
- N-H: [NH]C1(C(N)=O)CC1F + hydrogen atom ([H]); 4.138
- C-C: N[C]=O + N[C]1CC1F; 3.977

### COC(C)CCCN

- C-H: [CH2]C(CCCN)OC + hydrogen atom ([H]); 4.421
- C-H: COC(C)[CH]CCN + hydrogen atom ([H]); 4.316
- N-H: COC(C)CCC[NH] + hydrogen atom ([H]); 4.313
- C-H: COC(C)C[CH]CN + hydrogen atom ([H]); 4.288
- C-H: [CH2]OC(C)CCCN + hydrogen atom ([H]); 4.121
- C-H: CO[C](C)CCCN + hydrogen atom ([H]); 4.120
- C-H: COC(C)CC[CH]N + hydrogen atom ([H]); 4.001
- C-C: [CH2]C(C)OC + [CH2]CN; 3.925
- C-O: methoxy radical (C[O]) + C[CH]CCCN; 3.746
- C-C: CO[CH]CCCN + methyl radical ([CH3]); 3.718
- C-N: [CH2]CCC(C)OC + amino radical ([NH2]); 3.706
- C-C: C[CH]OC + [CH2]CCN; 3.697
- C-O: methyl radical ([CH3]) + CC([O])CCCN; 3.614
- C-C: [CH2]CC(C)OC + [CH2]N; 3.553

### CCc1nnnn1C

- C-C: ethyl radical ([CH2]C) + Cn1[c]nnn1; 4.943
- C-H: [CH2]Cc1nnnn1C + hydrogen atom ([H]); 4.424
- C-H: [CH2]n1nnnc1CC + hydrogen atom ([H]); 4.159
- C-N: CCC1=NN=N[N]1 + methyl radical ([CH3]); 4.111
- C-H: C[CH]c1nnnn1C + hydrogen atom ([H]); 3.888
- C-C: methyl radical ([CH3]) + [CH2]c1nnnn1C; 3.526